A distorted molecule: calculated positions (nm) and forces (kJ/mol/nm, ±9); atoms in the order of the SMILES, hydrogens last

**C=C/N=C/C=C/S**

Energy above the relaxed shape: 317.9 kJ/mol

atom  x (nm)   y (nm)   z (nm)   Fx (kJ/mol/nm)  Fy (kJ/mol/nm)  Fz (kJ/mol/nm)
C1    0.1401   0.3014   -0.0542  3250            -102            -144
C2    0.1463   0.1691   -0.0236  -7584           3976            -1158
N3    0.0184   0.1059   -0.0203  -63             -4936           1168
C4    0.0200   -0.0396  0.0097   415             9158            -2009
C5    -0.0891  -0.1166  0.0137   -7052           5835            -1526
C6    -0.0981  -0.2365  0.0540   2182            -2581           610
S7    -0.2241  -0.3389  0.0696   -2018           -2249           530
H8    0.2379   0.3617   -0.0760  -1986           -1111           602
H9    0.0456   0.3485   -0.0627  -590            341             -134
H10   0.2217   0.1131   -0.0156  6036            -3778           664
H11   0.1125   -0.0702  0.0297   3531            -1821           791
H12   -0.2075  -0.0463  -0.0037  3603            -2069           281
H13   -0.0002  -0.2765  0.0703   282             -984            412
H14   -0.3250  -0.2579  0.0380   -4              322             -90